## Computed conformers of CC(C)c1cccc(NC(=O)CS)c1C(=O)N[C@H]1CC[C@H](Cl)CO1 (isolated molecules, atoms numbered as in the SMILES, hydrogens last, ±0.4 kJ/mol)

conformer	shape	ΔE (kJ/mol)
1	C1-C2-C4-C5 -31°; C7-C8-N9-C10 -98°; C8-N9-C10-O11 1°; N9-C10-C12-S13 22°; C10-C12-S13-H38 62°; N17 on C18 equatorial; Cl22 on C21 equatorial; hydrogen bond N17-H···O11 2.04 Å	0.0
2	C1-C2-C4-C5 -67°; C7-C8-N9-C10 24°; C8-N9-C10-O11 -3°; N9-C10-C12-S13 -99°; C10-C12-S13-H38 -55°; N17 on C18 equatorial; Cl22 on C21 equatorial; hydrogen bond N9-H···O16 1.96 Å	12.4
3	C1-C2-C4-C5 -67°; C7-C8-N9-C10 30°; C8-N9-C10-O11 -7°; N9-C10-C12-S13 -90°; C10-C12-S13-H38 -58°; N17 on C18 equatorial; Cl22 on C21 equatorial; hydrogen bond N9-H···O16 1.99 Å	12.5
4	C1-C2-C4-C5 68°; C7-C8-N9-C10 -18°; C8-N9-C10-O11 0°; N9-C10-C12-S13 -8°; C10-C12-S13-H38 -70°; N17 on C18 equatorial; Cl22 on C21 equatorial; hydrogen bond N9-H···O16 2.09 Å	16.3
5	C1-C2-C4-C5 -55°; C7-C8-N9-C10 -21°; C8-N9-C10-O11 2°; N9-C10-C12-S13 98°; C10-C12-S13-H38 56°; N17 on C18 equatorial; Cl22 on C21 equatorial; hydrogen bond N9-H···O16 1.93 Å	17.2